Tautomeric equilibria, calculated (isolated molecules, 298.15 K, machine-learned potential, ±0.4 kcal/mol)

tautomer A,tautomer B,ΔH (A to B) (kcal/mol),ΔG (A to B) (kcal/mol),B at equilibrium (%)
NCCNC(=O)CF,NCCN=C(O)CF,14.5,15.3,<1
NCCNC(=O)CF,NCCNC(O)=CF,26.3,27.4,<1